# Effects of one substituent (calculated, isolated molecules, 298.15 K, machine-learned potential, ±0.5 kcal/mol)

## Bond dissociation enthalpy

substituent	molecule	product	bond dissociation enthalpy (kcal/mol)
ethynyl	C#CCC(C)S(C)(=O)=O	C#C[CH]C(C)S(C)(=O)=O + [H]	88.0
amino	CC(CN)S(C)(=O)=O	CC([CH]N)S(C)(=O)=O + [H]	88.3
acetamido	CC(=O)NCC(C)S(C)(=O)=O	CC(=O)N[CH]C(C)S(C)(=O)=O + [H]	91.0
mercapto	CC(CS)S(C)(=O)=O	CC([CH]S)S(C)(=O)=O + [H]	91.1
acetyl	CC(=O)CC(C)S(C)(=O)=O	CC(=O)[CH]C(C)S(C)(=O)=O + [H]	91.7
hydroxy	CC(CO)S(C)(=O)=O	CC([CH]O)S(C)(=O)=O + [H]	92.1
cyano	CC(CC#N)S(C)(=O)=O	CC([CH]C#N)S(C)(=O)=O + [H]	92.4
nitro	CC(C[N+](=O)[O-])S(C)(=O)=O	CC([CH][N+](=O)[O-])S(C)(=O)=O + [H]	95.7
chloro	CC(CCl)S(C)(=O)=O	CC([CH]Cl)S(C)(=O)=O + [H]	95.9
carbamoyl	CC(CC(N)=O)S(C)(=O)=O	CC([CH]C(N)=O)S(C)(=O)=O + [H]	96.1
aminomethyl	CC(CCN)S(C)(=O)=O	CC([CH]CN)S(C)(=O)=O + [H]	96.9
bromo	CC(CBr)S(C)(=O)=O	CC([CH]Br)S(C)(=O)=O + [H]	97.1
methyl	CCC(C)S(C)(=O)=O	C[CH]C(C)S(C)(=O)=O + [H]	97.1
hydroxymethyl	CC(CCO)S(C)(=O)=O	CC([CH]CO)S(C)(=O)=O + [H]	97.1
tert-butyl	CC(CC(C)(C)C)S(C)(=O)=O	CC([CH]C(C)(C)C)S(C)(=O)=O + [H]	97.5
acetoxy	CC(=O)OCC(C)S(C)(=O)=O	CC(=O)O[CH]C(C)S(C)(=O)=O + [H]	97.7
ethyl	CCCC(C)S(C)(=O)=O	CC[CH]C(C)S(C)(=O)=O + [H]	98.1
methylsulfonyl	CC(CS(C)(=O)=O)S(C)(=O)=O	CC([CH]S(C)(=O)=O)S(C)(=O)=O + [H]	98.4
fluoro	CC(CF)S(C)(=O)=O	CC([CH]F)S(C)(=O)=O + [H]	98.9
trifluoromethyl	CC(CC(F)(F)F)S(C)(=O)=O	CC([CH]C(F)(F)F)S(C)(=O)=O + [H]	100.3

substituent	molecule	product	bond dissociation enthalpy (kcal/mol)
tert-butyl	CC(C)(C)c1ccc(C=O)cc1	CC(C)(C)c1c[c]c(C=O)cc1 + [H]	113.0
isopropyl	CC(C)c1ccc(C=O)cc1	CC(C)c1c[c]c(C=O)cc1 + [H]	113.1
methylthio	CSc1ccc(C=O)cc1	CSc1c[c]c(C=O)cc1 + [H]	113.1
methoxymethyl	COCc1ccc(C=O)cc1	COCc1c[c]c(C=O)cc1 + [H]	113.1
cyclopropyl	O=Cc1ccc(C2CC2)cc1	O=Cc1[c]cc(C2CC2)cc1 + [H]	113.2
hydroperoxy	O=Cc1ccc(OO)cc1	O=Cc1[c]cc(OO)cc1 + [H]	113.2
acetyl	CC(=O)c1ccc(C=O)cc1	CC(=O)c1c[c]c(C=O)cc1 + [H]	113.3
phosphonooxy	O=Cc1ccc(OP(=O)(O)O)cc1	O=Cc1[c]cc(OP(=O)(O)O)cc1 + [H]	113.5
ethynyl	C#Cc1ccc(C=O)cc1	C#Cc1c[c]c(C=O)cc1 + [H]	113.6
chloro	O=Cc1ccc(Cl)cc1	O=Cc1[c]cc(Cl)cc1 + [H]	113.6
methoxycarbonyl	COC(=O)c1ccc(C=O)cc1	COC(=O)c1c[c]c(C=O)cc1 + [H]	113.6
fluoro	O=Cc1ccc(F)cc1	O=Cc1[c]cc(F)cc1 + [H]	113.7
methylsulfonyloxy	CS(=O)(=O)Oc1ccc(C=O)cc1	CS(=O)(=O)Oc1c[c]c(C=O)cc1 + [H]	113.7
carboxy	O=Cc1ccc(C(=O)O)cc1	O=Cc1[c]cc(C(=O)O)cc1 + [H]	113.8
methylsulfonyl	CS(=O)(=O)c1ccc(C=O)cc1	CS(=O)(=O)c1c[c]c(C=O)cc1 + [H]	113.8
nitrooxy	O=Cc1ccc(O[N+](=O)[O-])cc1	O=Cc1[c]cc(O[N+](=O)[O-])cc1 + [H]	113.9
trifluoromethyl	O=Cc1ccc(C(F)(F)F)cc1	O=Cc1[c]cc(C(F)(F)F)cc1 + [H]	114.0
cyano	N#Cc1ccc(C=O)cc1	N#Cc1c[c]c(C=O)cc1 + [H]	114.0
nitro	O=Cc1ccc([N+](=O)[O-])cc1	O=Cc1[c]cc([N+](=O)[O-])cc1 + [H]	114.1
bromo	O=Cc1ccc(Br)cc1	O=Cc1[c]cc(Br)cc1 + [H]	115.1

## Deprotonation enthalpy

substituent	molecule	product	deprotonation enthalpy (kcal/mol)
formyl	O=CCC(=O)NCC(F)(F)F	O=C[CH-]C(=O)NCC(F)(F)F	330.6
carboxy	O=C(O)CC(=O)NCC(F)(F)F	O=C(O)[CH-]C(=O)NCC(F)(F)F	334.3
methoxycarbonyl	COC(=O)CC(=O)NCC(F)(F)F	COC(=O)[CH-]C(=O)NCC(F)(F)F	338.1
carbamoyl	NC(=O)CC(=O)NCC(F)(F)F	NC(=O)[CH-]C(=O)NCC(F)(F)F	341.4
trifluoromethyl	O=C(CC(F)(F)F)NCC(F)(F)F	O=C([CH-]C(F)(F)F)NCC(F)(F)F	348.0
2-thienyl	O=C(Cc1cccs1)NCC(F)(F)F	O=C([CH-]c1cccs1)NCC(F)(F)F	349.9
methylsulfonyloxy	CS(=O)(=O)OCC(=O)NCC(F)(F)F	CS(=O)(=O)O[CH-]C(=O)NCC(F)(F)F	352.3
vinyl	C=CCC(=O)NCC(F)(F)F	C=C[CH-]C(=O)NCC(F)(F)F	352.9
propynyl	CC#CCC(=O)NCC(F)(F)F	CC#C[CH-]C(=O)NCC(F)(F)F	354.0
phenyl	O=C(Cc1ccccc1)NCC(F)(F)F	O=C([CH-]c1ccccc1)NCC(F)(F)F	354.2
mercapto	O=C(CS)NCC(F)(F)F	O=C([CH-]S)NCC(F)(F)F	354.3
acetamido	CC(=O)NCC(=O)NCC(F)(F)F	CC(=O)N[CH-]C(=O)NCC(F)(F)F	357.6
bromo	O=C(CBr)NCC(F)(F)F	O=C([CH-]Br)NCC(F)(F)F	357.6
chloro	O=C(CCl)NCC(F)(F)F	O=C([CH-]Cl)NCC(F)(F)F	358.7
dimethoxyphosphoryloxy	COP(=O)(OC)OCC(=O)NCC(F)(F)F	COP(=O)(OC)O[CH-]C(=O)NCC(F)(F)F	360.7
benzyl	O=C(CCc1ccccc1)NCC(F)(F)F	O=C([CH-]Cc1ccccc1)NCC(F)(F)F	362.7
propargyl	C#CCCC(=O)NCC(F)(F)F	C#CC[CH-]C(=O)NCC(F)(F)F	363.8
hydroxy	O=C(CO)NCC(F)(F)F	O=C([CH-]O)NCC(F)(F)F	365.8
cyclopropyl	O=C(CC1CC1)NCC(F)(F)F	O=C([CH-]C1CC1)NCC(F)(F)F	366.8
fluoro	O=C(CF)NCC(F)(F)F	O=C([CH-]F)NCC(F)(F)F	367.3